Calculated bonds broken and formed (gas phase, 298.15 K, bond dissociation enthalpies in kJ/mol, ±1.9 kJ/mol)

Cc1ccc(CO)o1 + CCl (chloromethane) -> CO (methanol) + Cc1ccc(CCl)o1: ΔH 7.3 kJ/mol
  broken: O-C in Cc1ccc(CO)o1 323.0, C-Cl in CCl (chloromethane) 349.7
  formed: O-C in CO (methanol) 384.1, C-Cl in Cc1ccc(CCl)o1 281.3

Cc1ccc(F)o1 + Cl (hydrogen chloride) -> Cc1cc(Cl)c(F)o1 + [H][H] (hydrogen): ΔH 82.9 kJ/mol
  broken: C-H in Cc1ccc(F)o1 509.5, Cl-H in Cl (hydrogen chloride) 431.1
  formed: C-Cl in Cc1cc(Cl)c(F)o1 422.3, H-H in [H][H] (hydrogen) 435.4

Cc1ccc(N)o1 + N (ammonia) -> CN (methylamine) + Nc1ccco1 (2-aminofuran): ΔH 65.5 kJ/mol
  broken: C-C in Cc1ccc(N)o1 473.7, N-H in N (ammonia) 448.6
  formed: C-N in CN (methylamine) 352.4, C-H in Nc1ccco1 (2-aminofuran) 504.4

Cc1ccc(O)o1 + C (methane) -> COc1ccc(C)o1 + [H][H] (hydrogen): ΔH 93.9 kJ/mol
  broken: O-H in Cc1ccc(O)o1 272.1, C-H in C (methane) 438.0
  formed: O-C in COc1ccc(C)o1 180.8, H-H in [H][H] (hydrogen) 435.4